**Enthalpies of isomers (calculated, gas phase, 298.15 K)**

**C6H11O6P (±0.6 kcal/mol)**

isomer,ΔH relative to the lowest isomer listed (kcal/mol)
O=C(COP(=O)(O)O)OCC1CC1,0.0
COP(=O)(OC)O/C=C\OC(C)=O,19.9

**C16H27N7O (±0.3 kcal/mol)**

isomer,ΔH relative to the lowest isomer listed (kcal/mol)
C[C@@H]1[C@@H]2CCCCC[C@@H]2N(C(N)=O)CN1CN/C=C\c1ncn[nH]1,0.0
C[C@@H]1[C@@H]2CCCCC[C@@H]2N(C(N)=O)CN1CN/C=C/c1ncn[nH]1,2.1
C[C@@H]1[C@@H]2CCCCC[C@H]2N(C(N)=O)CN1CN/C=C/c1ncn[nH]1,2.3
C[C@@H]1[C@@H]2CCCCC[C@H]2N(C(N)=O)CN1CN/C=C\c1ncn[nH]1,4.2

**C7H10N2O2 (±0.2 kcal/mol)**

isomer,ΔH relative to the lowest isomer listed (kcal/mol)
CC(=O)N[C@@H]1C[C@@H](C#N)CO1,0.0
CC(=O)N[C@@H]1C[C@H](C#N)CO1,0.1